Tautomers, calculated (isolated molecules, 298.15 K, ±3 kJ/mol):

tautomer A: tautomer B | ΔH (A to B) (kJ/mol) | ΔG (A to B) (kJ/mol)
NCCN=C(O)C(C=CO)Cc1ccccc1: NCCNC(=O)C(CC=O)Cc1ccccc1 | -99.1 | -101.4
NCCNC(O)=C(C=CO)Cc1ccccc1: NCCNC(=O)C(CC=O)Cc1ccccc1 | -127.5 | -130.2
NCCNC(=O)C(C=CO)Cc1ccccc1: NCCNC(=O)C(CC=O)Cc1ccccc1 | -35.4 | -34.7
NCCN=C(O)C(CC=O)Cc1ccccc1: NCCNC(=O)C(CC=O)Cc1ccccc1 | -56.4 | -59.7